**Calculated conformers of C=CN(C)CS(C)(=O)=O (isolated molecules, atoms numbered as in the SMILES, hydrogens last, ±0.1 kcal/mol)**

{"conformer": "1", "shape": "C1-C2-N3-C4 -1°; C2-N3-C5-S6 88°; N3-C5-S6-C7 -59°", "delta_e_kcal_per_mol": 0.00}
{"conformer": "2", "shape": "C1-C2-N3-C4 171°; C2-N3-C5-S6 96°; N3-C5-S6-C7 -63°", "delta_e_kcal_per_mol": 1.48}
{"conformer": "3", "shape": "C1-C2-N3-C4 7°; C2-N3-C5-S6 86°; N3-C5-S6-C7 56°", "delta_e_kcal_per_mol": 2.43}
{"conformer": "4", "shape": "C1-C2-N3-C4 -7°; C2-N3-C5-S6 79°; N3-C5-S6-C7 179°", "delta_e_kcal_per_mol": 2.54}
{"conformer": "5", "shape": "C1-C2-N3-C4 -165°; C2-N3-C5-S6 88°; N3-C5-S6-C7 17°", "delta_e_kcal_per_mol": 4.41}